Tautomers (computed, gas phase, 298.15 K, ±0.4 to 1 kcal/mol)

| tautomer A | tautomer B | ΔH (A to B) (kcal/mol) | ΔG (A to B) (kcal/mol) | B at equilibrium (%) |
| --- | --- | --- | --- | --- |
| CC(C)CN(C)C(=O)CC(C)(C)C | CC(C)CN(C)C(O)=CC(C)(C)C | 24.8 | 25.1 | <1 |
| CC(=O)OCN=C=N | C=C(O)OCN=C=N | 27.2 | 27.3 | <1 |
| O=C(Cc1ccccc1)NCF | OC(Cc1ccccc1)=NCF | 13.5 | 13.8 | <1 |
| O=C(Cc1ccccc1)NCF | OC(=Cc1ccccc1)NCF | 20.0 | 20.3 | <1 |
| CC(=O)N1CCN(F)CC1 | C=C(O)N1CCN(F)CC1 | 23.0 | 23.3 | <1 |
| CC(=O)OCC(N)CF | C=C(O)OCC(N)CF | 25.9 | 26.3 | <1 |
| CC(=O)C12CNCCC1CSO2 | C=C(O)C12CNCCC1CSO2 | 12.8 | 13.9 | <1 |
| NC(C(=O)NCC(=O)O)c1ccccc1 | NC(C(O)=NCC(=O)O)c1ccccc1 | 13.3 | 13.7 | <1 |
| NC(C(=O)NCC(=O)O)c1ccccc1 | NC(=C(O)NCC(=O)O)c1ccccc1 | 19.9 | 20.3 | <1 |
| NC(C(=O)NCC(=O)O)c1ccccc1 | N=C(c1ccccc1)C(O)NCC(=O)O | 19.8 | 20.2 | <1 |
| NC(C(=O)NCC(=O)O)c1ccccc1 | NC(=C(O)NC=C(O)O)c1ccccc1 | 43.1 | 43.4 | <1 |
| NNc1nccc2c(NC(=O)Nc3nncc4[nH]cnc34)[nH]cc12 | NNc1nccc2c(NC(O)=Nc3nncc4nc[nH]c34)[nH]cc12 | 4.4 | 4.6 | <1 |
| NNc1nccc2c(NC(=O)Nc3nncc4[nH]cnc34)[nH]cc12 | NNc1nccc2c(NC(=O)Nc3[nH]ncc4ncnc3-4)[nH]cc12 | 1.3 | 0.8 | 22 |
| NNc1nccc2c(NC(=O)Nc3nncc4[nH]cnc34)[nH]cc12 | NN=c1[nH]ccc2c(NC(=O)Nc3[nH]ncc4ncnc3-4)[nH]cc12 | 2.8 | 1.6 | 6 |
| NNc1nccc2c(NC(=O)Nc3nncc4[nH]cnc34)[nH]cc12 | NNC1=NC=CC2C1=CNC2=NC(O)=Nc1nncc2nc[nH]c12 | 29.6 | 29.7 | <1 |